Effects of one substituent, computed (isolated molecules, 298.15 K, machine-learned potential, ±0.6 kcal/mol)

Bond dissociation enthalpy

substituent: molecule; product; bond dissociation enthalpy (kcal/mol)
dimethylamino: CN(C)c1ccc2cccc(S(C)(=O)=O)c2c1; CN(C)c1ccc2[c]ccc(S(C)(=O)=O)c2c1 + [H]; 112.9
amino: CS(=O)(=O)c1cccc2ccc(N)cc12; CS(=O)(=O)c1cc[c]c2ccc(N)cc12 + [H]; 112.9
aminomethyl: CS(=O)(=O)c1cccc2ccc(CN)cc12; CS(=O)(=O)c1cc[c]c2ccc(CN)cc12 + [H]; 113.1
methoxy: COc1ccc2cccc(S(C)(=O)=O)c2c1; COc1ccc2[c]ccc(S(C)(=O)=O)c2c1 + [H]; 113.1
tert-butyl: CC(C)(C)c1ccc2cccc(S(C)(=O)=O)c2c1; CC(C)(C)c1ccc2[c]ccc(S(C)(=O)=O)c2c1 + [H]; 113.1
cyclopropyl: CS(=O)(=O)c1cccc2ccc(C3CC3)cc12; CS(=O)(=O)c1cc[c]c2ccc(C3CC3)cc12 + [H]; 113.1
acetamido: CC(=O)Nc1ccc2cccc(S(C)(=O)=O)c2c1; CC(=O)Nc1ccc2[c]ccc(S(C)(=O)=O)c2c1 + [H]; 113.1
ethyl: CCc1ccc2cccc(S(C)(=O)=O)c2c1; CCc1ccc2[c]ccc(S(C)(=O)=O)c2c1 + [H]; 113.1
isopropyl: CC(C)c1ccc2cccc(S(C)(=O)=O)c2c1; CC(C)c1ccc2[c]ccc(S(C)(=O)=O)c2c1 + [H]; 113.1
methyl: Cc1ccc2cccc(S(C)(=O)=O)c2c1; Cc1ccc2[c]ccc(S(C)(=O)=O)c2c1 + [H]; 113.1
hydroxy: CS(=O)(=O)c1cccc2ccc(O)cc12; CS(=O)(=O)c1cc[c]c2ccc(O)cc12 + [H]; 113.1
methylthio: CSc1ccc2cccc(S(C)(=O)=O)c2c1; CSc1ccc2[c]ccc(S(C)(=O)=O)c2c1 + [H]; 113.2
H: CS(=O)(=O)c1cccc2ccccc12; CS(=O)(=O)c1cc[c]c2ccccc12 + [H]; 113.2
hydroxymethyl: CS(=O)(=O)c1cccc2ccc(CO)cc12; CS(=O)(=O)c1cc[c]c2ccc(CO)cc12 + [H]; 113.2
vinyl: C=Cc1ccc2cccc(S(C)(=O)=O)c2c1; C=Cc1ccc2[c]ccc(S(C)(=O)=O)c2c1 + [H]; 113.2
mercapto: CS(=O)(=O)c1cccc2ccc(S)cc12; CS(=O)(=O)c1cc[c]c2ccc(S)cc12 + [H]; 113.2
acetoxy: CC(=O)Oc1ccc2cccc(S(C)(=O)=O)c2c1; CC(=O)Oc1ccc2[c]ccc(S(C)(=O)=O)c2c1 + [H]; 113.2
fluoro: CS(=O)(=O)c1cccc2ccc(F)cc12; CS(=O)(=O)c1cc[c]c2ccc(F)cc12 + [H]; 113.3
ethynyl: C#Cc1ccc2cccc(S(C)(=O)=O)c2c1; C#Cc1ccc2[c]ccc(S(C)(=O)=O)c2c1 + [H]; 113.3
chloro: CS(=O)(=O)c1cccc2ccc(Cl)cc12; CS(=O)(=O)c1cc[c]c2ccc(Cl)cc12 + [H]; 113.3
methoxycarbonyl: COC(=O)c1ccc2cccc(S(C)(=O)=O)c2c1; COC(=O)c1ccc2[c]ccc(S(C)(=O)=O)c2c1 + [H]; 113.4
bromo: CS(=O)(=O)c1cccc2ccc(Br)cc12; CS(=O)(=O)c1cc[c]c2ccc(Br)cc12 + [H]; 113.4
carbamoyl: CS(=O)(=O)c1cccc2ccc(C(N)=O)cc12; CS(=O)(=O)c1cc[c]c2ccc(C(N)=O)cc12 + [H]; 113.4
acetyl: CC(=O)c1ccc2cccc(S(C)(=O)=O)c2c1; CC(=O)c1ccc2[c]ccc(S(C)(=O)=O)c2c1 + [H]; 113.4
carboxy: CS(=O)(=O)c1cccc2ccc(C(=O)O)cc12; CS(=O)(=O)c1cc[c]c2ccc(C(=O)O)cc12 + [H]; 113.4
formyl: CS(=O)(=O)c1cccc2ccc(C=O)cc12; CS(=O)(=O)c1cc[c]c2ccc(C=O)cc12 + [H]; 113.5
trifluoromethyl: CS(=O)(=O)c1cccc2ccc(C(F)(F)F)cc12; CS(=O)(=O)c1cc[c]c2ccc(C(F)(F)F)cc12 + [H]; 113.5
methylsulfonyl: CS(=O)(=O)c1ccc2cccc(S(C)(=O)=O)c2c1; CS(=O)(=O)c1ccc2[c]ccc(S(C)(=O)=O)c2c1 + [H]; 113.5
cyano: CS(=O)(=O)c1cccc2ccc(C#N)cc12; CS(=O)(=O)c1cc[c]c2ccc(C#N)cc12 + [H]; 113.6
nitro: CS(=O)(=O)c1cccc2ccc([N+](=O)[O-])cc12; CS(=O)(=O)c1cc[c]c2ccc([N+](=O)[O-])cc12 + [H]; 113.6

Deprotonation enthalpy

substituent: molecule; product; deprotonation enthalpy (kcal/mol)
nitro: NC(=O)C(O)C[N+](=O)[O-]; NC(=O)C([O-])C[N+](=O)[O-]; 348.5
isopropenyl: C=C(C)CC(O)C(N)=O; C=C(C)CC([O-])C(N)=O; 356.1
methoxycarbonyl: COC(=O)CC(O)C(N)=O; COC(=O)CC([O-])C(N)=O; 357.2
methyl: CCC(O)C(N)=O; CCC([O-])C(N)=O; 359.1
ethyl: CCCC(O)C(N)=O; CCCC([O-])C(N)=O; 359.4
H: CC(O)C(N)=O; CC([O-])C(N)=O; 360.1

Proton affinity

substituent: molecule; product; proton affinity (kcal/mol)
cyano: N#Cc1ccc(-c2ccccc2)nn1; N#Cc1ccc(-c2ccccc2)n[nH+]1; 211.6
nitro: O=[N+]([O-])c1ccc(-c2ccccc2)nn1; O=[N+]([O-])c1ccc(-c2ccccc2)n[nH+]1; 211.9
fluoro: Fc1ccc(-c2ccccc2)nn1; Fc1ccc(-c2ccccc2)n[nH+]1; 215.2
trifluoromethyl: FC(F)(F)c1ccc(-c2ccccc2)nn1; FC(F)(F)c1ccc(-c2ccccc2)n[nH+]1; 215.3
methylsulfonyl: CS(=O)(=O)c1ccc(-c2ccccc2)nn1; CS(=O)(=O)c1ccc(-c2ccccc2)n[nH+]1; 217.6
formyl: O=Cc1ccc(-c2ccccc2)nn1; O=Cc1ccc(-c2ccccc2)n[nH+]1; 218.5
chloro: Clc1ccc(-c2ccccc2)nn1; Clc1ccc(-c2ccccc2)n[nH+]1; 219.4
carboxy: O=C(O)c1ccc(-c2ccccc2)nn1; O=C(O)c1ccc(-c2ccccc2)n[nH+]1; 219.7
bromo: Brc1ccc(-c2ccccc2)nn1; Brc1ccc(-c2ccccc2)n[nH+]1; 220.4
carbamoyl: NC(=O)c1ccc(-c2ccccc2)nn1; NC(=O)c1ccc(-c2ccccc2)n[nH+]1; 220.5
hydroxy: Oc1ccc(-c2ccccc2)nn1; Oc1ccc(-c2ccccc2)n[nH+]1; 220.7
acetyl: CC(=O)c1ccc(-c2ccccc2)nn1; CC(=O)c1ccc(-c2ccccc2)n[nH+]1; 222.8
mercapto: Sc1ccc(-c2ccccc2)nn1; Sc1ccc(-c2ccccc2)n[nH+]1; 222.9
H: c1ccc(-c2cccnn2)cc1; c1ccc(-c2ccc[nH+]n2)cc1; 224.4
methoxy: COc1ccc(-c2ccccc2)nn1; COc1ccc(-c2ccccc2)n[nH+]1; 225.3
ethynyl: C#Cc1ccc(-c2ccccc2)nn1; C#Cc1ccc(-c2ccccc2)n[nH+]1; 225.3
methoxycarbonyl: COC(=O)c1ccc(-c2ccccc2)nn1; COC(=O)c1ccc(-c2ccccc2)n[nH+]1; 226.9
methylthio: CSc1ccc(-c2ccccc2)nn1; CSc1ccc(-c2ccccc2)n[nH+]1; 227.1
acetoxy: CC(=O)Oc1ccc(-c2ccccc2)nn1; CC(=O)Oc1ccc(-c2ccccc2)n[nH+]1; 227.6
vinyl: C=Cc1ccc(-c2ccccc2)nn1; C=Cc1ccc(-c2ccccc2)n[nH+]1; 228.5
methyl: Cc1ccc(-c2ccccc2)nn1; Cc1ccc(-c2ccccc2)n[nH+]1; 228.9
hydroxymethyl: OCc1ccc(-c2ccccc2)nn1; OCc1ccc(-c2ccccc2)n[nH+]1; 229.6
ethyl: CCc1ccc(-c2ccccc2)nn1; CCc1ccc(-c2ccccc2)n[nH+]1; 229.9
amino: Nc1ccc(-c2ccccc2)nn1; Nc1ccc(-c2ccccc2)n[nH+]1; 229.9
acetamido: CC(=O)Nc1ccc(-c2ccccc2)nn1; CC(=O)Nc1ccc(-c2ccccc2)n[nH+]1; 230.6
isopropyl: CC(C)c1ccc(-c2ccccc2)nn1; CC(C)c1ccc(-c2ccccc2)n[nH+]1; 231.0
phenyl: c1ccc(-c2ccc(-c3ccccc3)nn2)cc1; c1ccc(-c2ccc(-c3ccccc3)[nH+]n2)cc1; 231.4
cyclopropyl: c1ccc(-c2ccc(C3CC3)nn2)cc1; c1ccc(-c2ccc(C3CC3)[nH+]n2)cc1; 231.8
tert-butyl: CC(C)(C)c1ccc(-c2ccccc2)nn1; CC(C)(C)c1ccc(-c2ccccc2)n[nH+]1; 232.5
aminomethyl: NCc1ccc(-c2ccccc2)nn1; NCc1ccc(-c2ccccc2)n[nH+]1; 235.4
dimethylamino: CN(C)c1ccc(-c2ccccc2)nn1; CN(C)c1ccc(-c2ccccc2)n[nH+]1; 236.4